# Dissociation curves of FF and O=CC=O, F···O, computed (gas phase, molecules kept rigid in the shapes that they have in contact, zero with the same shapes far apart, from a machine-learned potential, ±0.4 kJ/mol)

distance (Å),energy (kJ/mol)
2.30,0
2.50,-4
2.70,-5
2.90,-5
3.10,-4
3.40,-3
3.70,-2
4.20,-1
4.70,0
5.70,0
6.70,0
8.70,0